**Bond dissociation enthalpies of COC(C)CNC(C)=O (computed, gas phase, 298.15 K, ±2 kJ/mol)**

bond: radicals formed | bond dissociation enthalpy (kJ/mol)
N-H: COC(C)C[N]C(C)=O + [H] (hydrogen atom) | 449
C-H: [CH2]C(CNC(C)=O)OC + [H] (hydrogen atom) | 426
C-N: [CH2]C(C)OC + CC([NH])=O | 412
C-H: [CH2]C(=O)NCC(C)OC + [H] (hydrogen atom) | 412
C-N: COC(C)C[NH] + C[C]=O (acetyl radical) | 409
C-H: CO[C](C)CNC(C)=O + [H] (hydrogen atom) | 401
C-H: [CH2]OC(C)CNC(C)=O + [H] (hydrogen atom) | 400
C-H: COC(C)[CH]NC(C)=O + [H] (hydrogen atom) | 392
C-C: COC(C)CN[C]=O + [CH3] (methyl radical) | 369
C-O: C[O] (methoxy radical) + C[CH]CNC(C)=O | 368
C-C: CO[CH]CNC(C)=O + [CH3] (methyl radical) | 367
C-O: [CH3] (methyl radical) + CC(=O)NCC(C)[O] | 350
C-C: C[CH]OC + [CH2]NC(C)=O | 338